## Computed conformers (isolated molecules, atoms numbered as in the SMILES, hydrogens last, machine-learned potential, ±0.4 kJ/mol)

### NN[C@H](CNO)OC[C@H](Oc1ncnc(F)c1Cl)OC(F)(F)F

conformer,shape,ΔE (kJ/mol)
1,H24-N1-N2-C3 83°; N1-N2-C3-C4 62°; N2-C3-C4-N5 173°; C3-C4-N5-O6 -58°; C4-N5-O6-H31 -126°,0.0
2,H24-N1-N2-C3 81°; N1-N2-C3-C4 65°; N2-C3-C4-N5 -175°; C3-C4-N5-O6 94°; C4-N5-O6-H31 -77°; hydrogen bond O6-H···O7 2.18 Å,2.8
3,H24-N1-N2-C3 -44°; N1-N2-C3-C4 44°; N2-C3-C4-N5 47°; C3-C4-N5-O6 73°; C4-N5-O6-H31 -135°,5.9
4,H24-N1-N2-C3 -79°; N1-N2-C3-C4 72°; N2-C3-C4-N5 -78°; C3-C4-N5-O6 -163°; C4-N5-O6-H31 -127°,8.6
5,H24-N1-N2-C3 -83°; N1-N2-C3-C4 72°; N2-C3-C4-N5 57°; C3-C4-N5-O6 -68°; C4-N5-O6-H31 56°,10.0

### S=C(Cc1ccc(Cl)cc1)OCBr

conformer,shape,ΔE (kJ/mol)
1,S1-C2-C3-C4 97°; C2-C3-C4-C5 -89°; S1-C2-O11-C12 -5°; C2-O11-C12-Br13 -83°,0.0
2,S1-C2-C3-C4 106°; C2-C3-C4-C5 -88°; S1-C2-O11-C12 0°; C2-O11-C12-Br13 85°,0.7
3,S1-C2-C3-C4 -100°; C2-C3-C4-C5 -85°; S1-C2-O11-C12 2°; C2-O11-C12-Br13 179°,5.1

### COc1c(S(N)(=O)=O)cnc(C(=O)O)c1[C@](Cl)(C#N)N[Si](C)(C)C

conformer,shape,ΔE (kJ/mol)
1,C1-O2-C3-C4 -110°; C3-C4-S5-N6 -57°; C4-S5-N6-H28 -73°; N10-C11-C12-O13 152°; C11-C12-O14-H31 7°; hydrogen bond O14-H···N10 1.98 Å; hydrogen bond N20-H···O13 1.92 Å,0.0
2,C1-O2-C3-C4 78°; C3-C4-S5-N6 51°; C4-S5-N6-H28 -58°; N10-C11-C12-O13 147°; C11-C12-O14-H31 9°; hydrogen bond O14-H···N10 1.98 Å; hydrogen bond N20-H···O13 1.87 Å,17.6
3,C1-O2-C3-C4 50°; C3-C4-S5-N6 160°; C4-S5-N6-H28 -105°; N10-C11-C12-O13 147°; C11-C12-O14-H31 7°; hydrogen bond O14-H···N10 2.02 Å; hydrogen bond N20-H···O13 1.97 Å,22.4
4,C1-O2-C3-C4 -48°; C3-C4-S5-N6 -155°; C4-S5-N6-H28 104°; N10-C11-C12-O13 -102°; C11-C12-O14-H31 -174°; hydrogen bond N20-H···O13 2.15 Å,32.9
5,C1-O2-C3-C4 -50°; C3-C4-S5-N6 -158°; C4-S5-N6-H28 -126°; N10-C11-C12-O13 -93°; C11-C12-O14-H31 -173°,41.7